Electron affinities of radicals, computed (gas phase, 298.15 K, from a machine-learned potential, ±0.5 kcal/mol)

| radical | anion | electron affinity (kcal/mol) |
| --- | --- | --- |
| CC(C)c1cccc2c1[N]C=C2 | CC(C)c1cccc2cc[n-]c12 | 57.2 |